Tautomers (computed, gas phase, 298.15 K, ±2 kJ/mol)

tautomer A: tautomer B; ΔH (A to B) (kJ/mol); ΔG (A to B) (kJ/mol)
CC(=O)Nc1ccc(C#N)cn1: C=C(O)Nc1ccc(C#N)cn1; 91; 95
CC(=O)Nc1ccc(C#N)cn1: CC(=O)N=c1ccc(C#N)c[nH]1; 39; 42
CC(=O)Nc1ccc(C#N)cn1: CC(O)=Nc1ccc(C#N)cn1; 28; 31
CC(=O)Nc1ccc(C#N)cn1: C=C(O)N=c1ccc(C#N)c[nH]1; 141; 145